**Isomers (calculated, isolated molecules, 298.15 K, ±0.9 kJ/mol)**

C5H5N7:

isomer                    enthalpy above the lowest of these (kJ/mol)
C(=N/c1ncn[nH]1)/n1cnnc1  25.6
C(=N\c1ncn[nH]1)/n1cnnc1  0.0

C7H13ClS:

isomer                   enthalpy above the lowest of these (kJ/mol)
S[C@H]1CC[C@@H](CCl)CC1  4.2
S[C@H]1CC[C@H](CCl)CC1   0.0